Isomers (computed, isolated molecules, 298.15 K)

C12H20BNO4S (±1.2 kJ/mol)

isomer,enthalpy above the lowest of these (kJ/mol)
NC(=O)[C@]12C[C@H](B(O)O)CCS[C@H]1C[C@@H]1COC[C@@H]12,0.0
NC(=O)[C@]12C[C@H](B(O)O)CCS[C@H]1C[C@H]1COC[C@@H]12,30.4
NC(=O)[C@]12C[C@H](B(O)O)CCS[C@@H]1C[C@@H]1COC[C@H]12,38.2

C14H21N4O2P (±1.3 kJ/mol)

isomer,enthalpy above the lowest of these (kJ/mol)
CP(C)[C@H]1[C@H](C(N)=O)CCC[C@H]1C(=O)Nc1ccncn1,0.0
CP(C)[C@H]1[C@@H](C(N)=O)CCC[C@@H]1C(=O)Nc1ccncn1,1.7
CP(C)[C@H]1[C@H](C(=O)Nc2ccncn2)CCC[C@@H]1C(N)=O,2.9
CP(C)[C@@H]1[C@H](C(=O)Nc2ccncn2)CCC[C@@H]1C(N)=O,12.7

C9H19OP (±0.9 kJ/mol)

isomer,enthalpy above the lowest of these (kJ/mol)
CO[C@H]1CCCC[C@@H]1P(C)C,0.0
CO[C@H]1CCCC[C@H]1P(C)C,1.1

C14H16N2 (±1.1 kJ/mol)

isomer,enthalpy above the lowest of these (kJ/mol)
N#Cc1ccc([C@H]2CCC=C[C@@H]2CN)cc1,0.0
N#Cc1ccc([C@H]2CCC=C[C@H]2CN)cc1,10.3

C8H11NO3 (±2 kJ/mol)

isomer,enthalpy above the lowest of these (kJ/mol)
CCc1cc(C(=O)OC)c(N)o1,0.0
COc1cc(O)cc([C@H](N)O)c1,49.6
COC(=O)[C@H]1CCC[C@H](C#N)O1,58.5
C=C/C=C(/OC)C(=O)NC(C)=O,75.2
CC(=O)C[C@H]1NC(=O)[C@H]1[C@H]1CO1,147.9

C5H7NO3 (±0.8 kJ/mol)

isomer,enthalpy above the lowest of these (kJ/mol)
O=CC/C=C/C[N+](=O)[O-],0.0
O=CC/C=C\C[N+](=O)[O-],6.5